Calculated positions (Å) and forces (eV/Å, ±0.009), one bond to hydrogen stretched or pressed. Atoms in the order of the SMILES, hydrogens last

molecule,bond,relaxed length (Å),length (Å),"force on H, away from its neighbour (eV/Å)",energy above the relaxed shape (eV)
OC[C@H]1O[C@@H]1Oc1ccccc1,C2–H14,1.089,0.959,6.361,0.364
C=C[C@H]1CC[C@@H](CC)C1,C8–H21,1.091,0.959,6.372,0.367

# OC[C@H]1O[C@@H]1Oc1ccccc1

22
positions, forces
O 0.757 1.686 3.441 0.120 -0.086 -0.008
C 0.172 2.703 2.661 5.448 -1.069 -2.406
C 0.022 2.292 1.222 0.110 -0.012 -0.019
O 1.146 1.556 0.686 -0.031 0.012 -0.016
C -0.113 0.906 0.826 0.025 -0.006 0.010
O -0.806 0.643 -0.332 -0.007 -0.017 -0.016
C -0.491 -0.540 -0.962 -0.015 -0.011 -0.021
C 0.710 -1.209 -0.759 -0.013 0.047 0.012
C 0.946 -2.394 -1.451 0.049 -0.050 0.002
C 0.007 -2.898 -2.339 -0.016 0.011 0.001
C -1.186 -2.208 -2.539 0.002 -0.018 -0.016
C -1.441 -1.031 -1.852 0.019 0.036 0.036
H 1.571 1.431 2.996 -0.020 -0.001 0.029
H -0.692 2.885 3.034 -5.728 1.189 2.497
H 0.761 3.624 2.706 0.093 -0.014 -0.061
H -0.376 3.037 0.542 -0.002 -0.002 -0.010
H -0.123 0.102 1.552 -0.003 -0.007 0.000
H 1.460 -0.803 -0.097 0.001 -0.006 0.002
H 1.881 -2.916 -1.297 -0.027 0.016 -0.002
H 0.202 -3.816 -2.874 -0.002 -0.004 -0.004
H -1.925 -2.591 -3.229 -0.003 -0.005 -0.005
H -2.362 -0.484 -1.988 0.001 -0.006 -0.005

# C=C[C@H]1CC[C@@H](CC)C1

25
positions, forces
C 1.806 -3.072 1.299 -0.014 0.010 -0.001
C 1.752 -1.925 0.621 0.010 -0.011 0.001
C 0.734 -0.856 0.830 0.013 0.000 0.009
C 1.343 0.502 1.229 0.002 0.006 -0.016
C 0.344 1.571 0.734 0.004 -0.012 0.001
C -0.753 0.813 -0.039 -0.013 -0.017 0.005
C -1.331 1.604 -1.201 0.106 0.036 -0.122
C -2.447 0.873 -1.934 4.500 1.349 -3.828
C -0.076 -0.503 -0.420 -0.007 -0.005 0.005
H 1.082 -3.298 2.070 0.001 -0.001 -0.003
H 2.571 -3.809 1.102 0.010 -0.007 -0.002
H 2.497 -1.727 -0.146 -0.009 0.004 0.005
H 0.037 -1.180 1.609 0.010 0.003 -0.014
H 1.534 0.556 2.299 -0.001 0.002 0.002
H 2.306 0.620 0.727 -0.013 -0.002 0.008
H -0.076 2.155 1.551 -0.001 0.000 0.004
H 0.841 2.275 0.063 0.000 0.005 0.002
H -1.567 0.574 0.654 0.000 0.001 0.013
H -0.521 1.842 -1.898 -0.007 0.002 0.038
H -1.704 2.561 -0.827 -0.010 0.015 0.007
H -3.161 0.653 -1.332 -4.731 -1.450 4.015
H -2.861 1.483 -2.735 0.085 0.019 -0.067
H -2.086 -0.055 -2.375 0.067 0.045 -0.066
H 0.606 -0.336 -1.262 -0.002 -0.001 0.003
H -0.771 -1.292 -0.703 0.001 0.007 -0.002